# Calculated effects of one substituent (isolated molecules, 298.15 K, ±2 kJ/mol)

## Bond dissociation enthalpy

substituent,molecule,product,bond dissociation enthalpy (kJ/mol)
mercapto,NCN1CCN(S)CC1,NCN1[CH]CN(S)CC1 + [H],387.4
hydroxy,NCN1CCN(O)CC1,NCN1[CH]CN(O)CC1 + [H],389.1
formyl,NCN1CCN(C=O)CC1,NCN1[CH]CN(C=O)CC1 + [H],389.3
bromo,NCN1CCN(Br)CC1,NCN1[CH]CN(Br)CC1 + [H],389.5
methoxy,CON1CCN(CN)CC1,CON1C[CH]N(CN)CC1 + [H],390.0
isopropyl,CC(C)N1CCN(CN)CC1,CC(C)N1C[CH]N(CN)CC1 + [H],390.8
acetyl,CC(=O)N1CCN(CN)CC1,CC(=O)N1C[CH]N(CN)CC1 + [H],391.1
cyclopropyl,NCN1CCN(C2CC2)CC1,NCN1[CH]CN(C2CC2)CC1 + [H],391.5

## Deprotonation enthalpy

substituent,molecule,product,deprotonation enthalpy (kJ/mol)
cyano,N#CCC(O)Cc1ccccc1,N#CCC([O-])Cc1ccccc1,1488.8
hydroxy,OCC(O)Cc1ccccc1,[O-]C(CO)Cc1ccccc1,1499.0
fluoro,OC(CF)Cc1ccccc1,[O-]C(CF)Cc1ccccc1,1518.0
benzyl,OC(CCc1ccccc1)Cc1ccccc1,[O-]C(CCc1ccccc1)Cc1ccccc1,1522.7
ethynyl,C#CCC(O)Cc1ccccc1,C#CCC([O-])Cc1ccccc1,1523.3
isopropyl,CC(C)CC(O)Cc1ccccc1,CC(C)CC([O-])Cc1ccccc1,1537.5
methoxy,COCC(O)Cc1ccccc1,COCC([O-])Cc1ccccc1,1537.8
ethyl,CCCC(O)Cc1ccccc1,CCCC([O-])Cc1ccccc1,1540.6